# Bond strengths (calculated, gas phase, 298.15 K, from a machine-learned potential, ±0.02 eV)

## CP(C)C1CC2CCCCSC21

| bond | radicals formed | bond dissociation enthalpy (eV) |
| --- | --- | --- |
| C-P | C[P]C + [CH]1CC2CCCCSC12 | 3.192 |
| C-P | [CH3] + C[P]C1CC2CCCCSC21 | 3.232 |
| C-H | CP(C)C1CC2CCCCS[C]21 + [H] | 3.941 |
| C-H | CP(C)C1CC2CCC[CH]SC21 + [H] | 3.986 |
| C-H | CP(C)[C]1CC2CCCCSC12 + [H] | 4.081 |
| C-H | CP(C)C1C[C]2CCCCSC21 + [H] | 4.183 |
| C-H | CP(C)C1CC2[CH]CCCSC21 + [H] | 4.209 |
| C-H | CP(C)C1CC2CC[CH]CSC21 + [H] | 4.211 |
| C-H | CP(C)C1CC2C[CH]CCSC21 + [H] | 4.220 |
| C-H | [CH2]P(C)C1CC2CCCCSC21 + [H] | 4.292 |
| C-H | CP(C)C1[CH]C2CCCCSC21 + [H] | 4.313 |

## CCC1CCCC(Cl)C1

| bond | radicals formed | bond dissociation enthalpy (eV) |
| --- | --- | --- |
| C-Cl | CCC1C[CH]CCC1 + [Cl] | 3.742 |
| C-C | [CH2]C + ClC1C[CH]CCC1 | 3.807 |
| C-C | [CH3] + [CH2]C1CCCC(Cl)C1 | 3.875 |
| C-H | CCC1CCC[C](Cl)C1 + [H] | 4.184 |
| C-H | CC[C]1CCCC(Cl)C1 + [H] | 4.237 |
| C-H | CCC1CC[CH]C(Cl)C1 + [H] | 4.265 |
| C-H | CCC1[CH]C(Cl)CCC1 + [H] | 4.274 |
| C-H | C[CH]C1CCCC(Cl)C1 + [H] | 4.281 |
| C-H | CCC1C[CH]CC(Cl)C1 + [H] | 4.291 |
| C-H | CCC1[CH]CCC(Cl)C1 + [H] | 4.309 |
| C-H | [CH2]CC1CCCC(Cl)C1 + [H] | 4.379 |

## C1CCC2NC2NC1

| bond | radicals formed | bond dissociation enthalpy (eV) |
| --- | --- | --- |
| N-H | C1CCC2NC2[N]C1 + [H] | 3.981 |
| C-H | [CH]1CCCC2NC2N1 + [H] | 4.055 |
| C-H | [CH]1CCCNC2NC12 + [H] | 4.152 |
| N-H | C1CCC2[N]C2NC1 + [H] | 4.154 |
| C-H | [CH]1CCNC2NC2C1 + [H] | 4.268 |
| C-H | [CH]1CCC2NC2NC1 + [H] | 4.275 |
| C-H | C1CCC2N[C]2NC1 + [H] | 4.308 |
| C-H | C1CC[C]2NC2NC1 + [H] | 4.391 |

## CC(=O)NCN(C)C(=O)CN(C)C

| bond | radicals formed | bond dissociation enthalpy (eV) |
| --- | --- | --- |
| C-N | [CH2]C(=O)N(C)CNC(C)=O + C[N]C | 3.294 |
| C-C | CC(=O)NCN(C)[C]=O + [CH2]N(C)C | 3.415 |
| C-N | C[N]CC(=O)N(C)CNC(C)=O + [CH3] | 3.440 |
| C-H | CC(=O)NCN(C)C(=O)[CH]N(C)C + [H] | 3.629 |
| C-C | [CH3] + CN(C)CC(=O)N(C)CN[C]=O | 3.834 |
| C-N | [CH2]NC(C)=O + C[N]C(=O)CN(C)C | 3.860 |
| C-H | CC(=O)N[CH]N(C)C(=O)CN(C)C + [H] | 3.970 |
| C-N | CC(=O)NC[N]C(=O)CN(C)C + [CH3] | 4.009 |
| C-N | C[N]CNC(C)=O + CN(C)C[C]=O | 4.018 |
| C-N | CC([NH])=O + [CH2]N(C)C(=O)CN(C)C | 4.037 |
| C-H | [CH2]N(C)CC(=O)N(C)CNC(C)=O + [H] | 4.051 |
| C-H | [CH2]N(CNC(C)=O)C(=O)CN(C)C + [H] | 4.057 |
| C-H | [CH2]C(=O)NCN(C)C(=O)CN(C)C + [H] | 4.269 |
| C-N | C[C]=O + CN(C)CC(=O)N(C)C[NH] | 4.285 |
| N-H | CC(=O)[N]CN(C)C(=O)CN(C)C + [H] | 4.792 |